Bond strengths (calculated, isolated molecules, 298.15 K, ±2 kJ/mol)

CCc1coc(SC)n1:

| bond | radicals formed | bond dissociation enthalpy (kJ/mol) |
| --- | --- | --- |
| C-C | [CH3] (methyl radical) + [CH2]c1coc(SC)n1 | 328 |
| C-C | [CH2]C (ethyl radical) + CSc1n[c]co1 | 463 |
| C-S | CCc1co[c]n1 + C[S] | 392 |
| C-S | CCc1coc([S])n1 + [CH3] (methyl radical) | 284 |
| C-H | [CH2]Cc1coc(SC)n1 + [H] (hydrogen atom) | 427 |
| C-H | C[CH]c1coc(SC)n1 + [H] (hydrogen atom) | 368 |
| C-H | CCc1[c]oc(SC)n1 + [H] (hydrogen atom) | 509 |
| C-H | [CH2]Sc1nc(CC)co1 + [H] (hydrogen atom) | 401 |

CCc1cocn1:

| bond | radicals formed | bond dissociation enthalpy (kJ/mol) |
| --- | --- | --- |
| C-C | [CH3] (methyl radical) + [CH2]c1cocn1 | 331 |
| C-C | [CH2]C (ethyl radical) + [c]1cocn1 | 463 |
| C-H | [CH2]Cc1cocn1 + [H] (hydrogen atom) | 427 |
| C-H | C[CH]c1cocn1 + [H] (hydrogen atom) | 371 |
| C-H | CCc1[c]ocn1 + [H] (hydrogen atom) | 508 |
| C-H | CCc1co[c]n1 + [H] (hydrogen atom) | 496 |

CCc1nc(-c2ccccc2)co1:

| bond | radicals formed | bond dissociation enthalpy (kJ/mol) |
| --- | --- | --- |
| C-C | [CH3] (methyl radical) + [CH2]c1nc(-c2ccccc2)co1 | 326 |
| C-C | [CH2]C (ethyl radical) + [c]1nc(-c2ccccc2)co1 | 470 |
| C-C | CCc1n[c]co1 + [c]1ccccc1 (phenyl radical) | 526 |
| C-H | [CH2]Cc1nc(-c2ccccc2)co1 + [H] (hydrogen atom) | 426 |
| C-H | C[CH]c1nc(-c2ccccc2)co1 + [H] (hydrogen atom) | 362 |
| C-H | CCc1nc(-c2[c]cccc2)co1 + [H] (hydrogen atom) | 470 |
| C-H | CCc1nc(-c2c[c]ccc2)co1 + [H] (hydrogen atom) | 471 |
| C-H | CCc1nc(-c2cc[c]cc2)co1 + [H] (hydrogen atom) | 471 |
| C-H | CCc1nc(-c2ccccc2)[c]o1 + [H] (hydrogen atom) | 504 |

CCc1nc(C(=O)O)co1:

| bond | radicals formed | bond dissociation enthalpy (kJ/mol) |
| --- | --- | --- |
| C-C | [CH3] (methyl radical) + [CH2]c1nc(C(=O)O)co1 | 330 |
| C-C | [CH2]C (ethyl radical) + O=C(O)c1co[c]n1 | 478 |
| C-C | CCc1n[c]co1 + O=[C]O | 468 |
| C-O | CCc1nc([C]=O)co1 + [OH] (hydroxyl radical) | 461 |
| C-H | [CH2]Cc1nc(C(=O)O)co1 + [H] (hydrogen atom) | 430 |
| C-H | C[CH]c1nc(C(=O)O)co1 + [H] (hydrogen atom) | 366 |
| O-H | CCc1nc(C([O])=O)co1 + [H] (hydrogen atom) | 465 |
| C-H | CCc1nc(C(=O)O)[c]o1 + [H] (hydrogen atom) | 514 |

CCc1nc(C(=O)OC)co1:

| bond | radicals formed | bond dissociation enthalpy (kJ/mol) |
| --- | --- | --- |
| C-C | [CH3] (methyl radical) + [CH2]c1nc(C(=O)OC)co1 | 330 |
| C-C | [CH2]C (ethyl radical) + COC(=O)c1co[c]n1 | 473 |
| C-C | CCc1n[c]co1 + CO[C]=O | 468 |
| C-O | CCc1nc([C]=O)co1 + C[O] (methoxy radical) | 420 |
| C-O | CCc1nc(C([O])=O)co1 + [CH3] (methyl radical) | 370 |
| C-H | [CH2]Cc1nc(C(=O)OC)co1 + [H] (hydrogen atom) | 429 |
| C-H | C[CH]c1nc(C(=O)OC)co1 + [H] (hydrogen atom) | 365 |
| C-H | [CH2]OC(=O)c1coc(CC)n1 + [H] (hydrogen atom) | 415 |
| C-H | CCc1nc(C(=O)OC)[c]o1 + [H] (hydrogen atom) | 510 |

CCc1nc(C(C)=O)co1:

| bond | radicals formed | bond dissociation enthalpy (kJ/mol) |
| --- | --- | --- |
| C-C | [CH3] (methyl radical) + [CH2]c1nc(C(C)=O)co1 | 330 |
| C-C | [CH2]C (ethyl radical) + CC(=O)c1co[c]n1 | 474 |
| C-C | CCc1n[c]co1 + C[C]=O (acetyl radical) | 441 |
| C-C | CCc1nc([C]=O)co1 + [CH3] (methyl radical) | 368 |
| C-H | [CH2]Cc1nc(C(C)=O)co1 + [H] (hydrogen atom) | 428 |
| C-H | C[CH]c1nc(C(C)=O)co1 + [H] (hydrogen atom) | 366 |
| C-H | [CH2]C(=O)c1coc(CC)n1 + [H] (hydrogen atom) | 400 |
| C-H | CCc1nc(C(C)=O)[c]o1 + [H] (hydrogen atom) | 511 |

CCc1nc(C(C)C)co1:

| bond | radicals formed | bond dissociation enthalpy (kJ/mol) |
| --- | --- | --- |
| C-C | [CH3] (methyl radical) + [CH2]c1nc(C(C)C)co1 | 326 |
| C-C | [CH2]C (ethyl radical) + CC(C)c1co[c]n1 | 468 |
| C-C | CCc1n[c]co1 + C[CH]C (isopropyl radical) | 457 |
| C-C | C[CH]c1coc(CC)n1 + [CH3] (methyl radical) | 327 |
| C-H | [CH2]Cc1nc(C(C)C)co1 + [H] (hydrogen atom) | 429 |
| C-H | C[CH]c1nc(C(C)C)co1 + [H] (hydrogen atom) | 363 |
| C-H | CCc1nc([C](C)C)co1 + [H] (hydrogen atom) | 362 |
| C-H | [CH2]C(C)c1coc(CC)n1 + [H] (hydrogen atom) | 429 |
| C-H | CCc1nc(C(C)C)[c]o1 + [H] (hydrogen atom) | 506 |

CCc1nc(C(F)(F)F)co1:

| bond | radicals formed | bond dissociation enthalpy (kJ/mol) |
| --- | --- | --- |
| C-C | [CH3] (methyl radical) + [CH2]c1nc(C(F)(F)F)co1 | 333 |
| C-C | [CH2]C (ethyl radical) + FC(F)(F)c1co[c]n1 | 479 |
| C-C | CCc1n[c]co1 + F[C](F)F | 484 |
| C-F | CCc1nc([C](F)F)co1 + [F] (fluorine atom) | 508 |
| C-H | [CH2]Cc1nc(C(F)(F)F)co1 + [H] (hydrogen atom) | 428 |
| C-H | C[CH]c1nc(C(F)(F)F)co1 + [H] (hydrogen atom) | 369 |
| C-H | CCc1nc(C(F)(F)F)[c]o1 + [H] (hydrogen atom) | 512 |